# Electron affinities of radicals, calculated (gas phase, 298.15 K, from a machine-learned potential, ±2 kJ/mol)

radical	anion	electron affinity (kJ/mol)
[CH2]S(=O)(=O)c1cccc(NCC#N)c1	[CH2-]S(=O)(=O)c1cccc(NCC#N)c1	241.4
CS(=O)(=O)c1cccc([N]CC#N)c1	CS(=O)(=O)c1cccc([N-]CC#N)c1	269.9
CS(=O)(=O)c1cccc(N[CH]C#N)c1	CS(=O)(=O)c1cccc(N[CH-]C#N)c1	181.9
[CH2]S(=O)(=O)c1cccc(NCC(F)(F)F)c1	[CH2-]S(=O)(=O)c1cccc(NCC(F)(F)F)c1	236.9
CS(=O)(=O)c1cccc([N]CC(F)(F)F)c1	CS(=O)(=O)c1cccc([N-]CC(F)(F)F)c1	260.5
[CH2]S(=O)(=O)c1cccc(NCCO)c1	[CH2-]S(=O)(=O)c1cccc(NCCO)c1	229.2
CS(=O)(=O)c1cccc([N]CCO)c1	CS(=O)(=O)c1cccc([N-]CCO)c1	248.4
CS(=O)(=O)c1cccc(NCC[O])c1	CS(=O)(=O)c1cccc(NCC[O-])c1	266.7
[CH2]S(=O)(=O)c1cccc(NCF)c1	[CH2-]S(=O)(=O)c1cccc(NCF)c1	232.2
CS(=O)(=O)c1cccc([N]CF)c1	CS(=O)(=O)c1cccc([N-]CF)c1	257.5
[CH2]S(=O)(=O)c1cccc(NCS)c1	[CH2-]S(=O)(=O)c1cccc(NCS)c1	234.5
CS(=O)(=O)c1cccc([N]CS)c1	CS(=O)(=O)c1cccc([N-]CS)c1	252.0
CS(=O)(=O)c1cccc(NC[S])c1	CS(=O)(=O)c1cccc(NC[S-])c1	265.4
[CH2]S(=O)(=O)c1cccc(NC[N+](=O)[O-])c1	[CH2-]S(=O)(=O)c1cccc(NC[N+](=O)[O-])c1	242.4
CS(=O)(=O)c1cccc([N]C[N+](=O)[O-])c1	CS(=O)(=O)c1cccc([N-]C[N+](=O)[O-])c1	293.1
[CH2]S(=O)(=O)c1cccc(NCc2ccccc2)c1	[CH2-]S(=O)(=O)c1cccc(NCc2ccccc2)c1	219.4
CS(=O)(=O)c1cccc([N]Cc2ccccc2)c1	CS(=O)(=O)c1cccc([N-]Cc2ccccc2)c1	233.2
CSC[N]c1cccc(-c2ccccc2)c1	CSC[N-]c1cccc(-c2ccccc2)c1	203.6
CSC[N]c1cccc(C(C)=O)c1	CSC[N-]c1cccc(C(C)=O)c1	220.1
[CH2]C(=O)c1cccc(NCSC)c1	[CH2-]C(=O)c1cccc(NCSC)c1	201.5
CSC[N]c1cccc(C=O)c1	CSC[N-]c1cccc(C=O)c1	227.3
CSC[N]c1cccc(CN)c1	CSC[N-]c1cccc(CN)c1	201.4
CSCNc1cccc(C[NH])c1	CSCNc1cccc(C[NH-])c1	115.0
CSC[N]c1cccc(CO)c1	CSC[N-]c1cccc(CO)c1	208.1
CSCNc1cccc(C[O])c1	CSCNc1cccc(C[O-])c1	219.1